Electron affinities of radicals, calculated (gas phase, 298.15 K, machine-learned potential, ±2 kJ/mol)

radical: anion; electron affinity (kJ/mol)
COC(=O)[C]1C=CC=CC=C1: COC(=O)[C-]1C=CC=CC=C1; 135